**Bond dissociation enthalpies (computed, gas phase, 298.15 K, from a machine-learned potential, ±0.5 kcal/mol)**

**CC(=O)Oc1cccc(CCN(C)C)c1**

{"bond": "C-C", "radicals_formed": "[CH2]c1cccc(OC(C)=O)c1 + [CH2]N(C)C", "bond_dissociation_enthalpy_kcal_per_mol": 69.3}
{"bond": "C-O", "radicals_formed": "acetyl radical, C[C]=O + CN(C)CCc1cccc([O])c1", "bond_dissociation_enthalpy_kcal_per_mol": 75.9}
{"bond": "C-N", "radicals_formed": "C[N]CCc1cccc(OC(C)=O)c1 + methyl radical, [CH3]", "bond_dissociation_enthalpy_kcal_per_mol": 77.7}
{"bond": "C-N", "radicals_formed": "[CH2]Cc1cccc(OC(C)=O)c1 + C[N]C", "bond_dissociation_enthalpy_kcal_per_mol": 79.7}
{"bond": "C-H", "radicals_formed": "CC(=O)Oc1cccc([CH]CN(C)C)c1 + hydrogen atom, [H]", "bond_dissociation_enthalpy_kcal_per_mol": 88.0}
{"bond": "C-H", "radicals_formed": "CC(=O)Oc1cccc(C[CH]N(C)C)c1 + hydrogen atom, [H]", "bond_dissociation_enthalpy_kcal_per_mol": 91.7}
{"bond": "C-H", "radicals_formed": "[CH2]N(C)CCc1cccc(OC(C)=O)c1 + hydrogen atom, [H]", "bond_dissociation_enthalpy_kcal_per_mol": 92.6}
{"bond": "C-C", "radicals_formed": "methyl radical, [CH3] + CN(C)CCc1cccc(O[C]=O)c1", "bond_dissociation_enthalpy_kcal_per_mol": 93.0}
{"bond": "C-H", "radicals_formed": "[CH2]C(=O)Oc1cccc(CCN(C)C)c1 + hydrogen atom, [H]", "bond_dissociation_enthalpy_kcal_per_mol": 98.5}
{"bond": "C-O", "radicals_formed": "CC([O])=O + CN(C)CCc1c[c]ccc1", "bond_dissociation_enthalpy_kcal_per_mol": 100.0}
{"bond": "C-C", "radicals_formed": "CC(=O)Oc1c[c]ccc1 + [CH2]CN(C)C", "bond_dissociation_enthalpy_kcal_per_mol": 103.0}
{"bond": "C-H", "radicals_formed": "CC(=O)Oc1c[c]cc(CCN(C)C)c1 + hydrogen atom, [H]", "bond_dissociation_enthalpy_kcal_per_mol": 112.8}
{"bond": "C-H", "radicals_formed": "CC(=O)Oc1cc[c]c(CCN(C)C)c1 + hydrogen atom, [H]", "bond_dissociation_enthalpy_kcal_per_mol": 113.4}
{"bond": "C-H", "radicals_formed": "CC(=O)Oc1[c]c(CCN(C)C)ccc1 + hydrogen atom, [H]", "bond_dissociation_enthalpy_kcal_per_mol": 113.5}
{"bond": "C-H", "radicals_formed": "CC(=O)Oc1[c]ccc(CCN(C)C)c1 + hydrogen atom, [H]", "bond_dissociation_enthalpy_kcal_per_mol": 114.2}

**CCn1cnnn1**

{"bond": "C-C", "radicals_formed": "methyl radical, [CH3] + [CH2]n1cnnn1", "bond_dissociation_enthalpy_kcal_per_mol": 86.8}
{"bond": "C-H", "radicals_formed": "C[CH]n1cnnn1 + hydrogen atom, [H]", "bond_dissociation_enthalpy_kcal_per_mol": 94.3}
{"bond": "C-N", "radicals_formed": "ethyl radical, [CH2]C + C1=NN=N[N]1", "bond_dissociation_enthalpy_kcal_per_mol": 99.5}
{"bond": "C-H", "radicals_formed": "[CH2]Cn1cnnn1 + hydrogen atom, [H]", "bond_dissociation_enthalpy_kcal_per_mol": 103.0}
{"bond": "C-H", "radicals_formed": "CCn1[c]nnn1 + hydrogen atom, [H]", "bond_dissociation_enthalpy_kcal_per_mol": 120.8}

**NC(=O)c1cnn[nH]1**

{"bond": "C-N", "radicals_formed": "amino radical, [NH2] + O=[C]c1cnn[nH]1", "bond_dissociation_enthalpy_kcal_per_mol": 101.8}
{"bond": "N-H", "radicals_formed": "NC(=O)C1=CN=N[N]1 + hydrogen atom, [H]", "bond_dissociation_enthalpy_kcal_per_mol": 107.4}
{"bond": "C-C", "radicals_formed": "N[C]=O + [c]1cnn[nH]1", "bond_dissociation_enthalpy_kcal_per_mol": 110.3}
{"bond": "N-H", "radicals_formed": "[NH]C(=O)c1cnn[nH]1 + hydrogen atom, [H]", "bond_dissociation_enthalpy_kcal_per_mol": 112.8}
{"bond": "C-H", "radicals_formed": "NC(=O)c1[c]nn[nH]1 + hydrogen atom, [H]", "bond_dissociation_enthalpy_kcal_per_mol": 119.0}

**O=C1OC(C2CC2)CC1F**

{"bond": "C-H", "radicals_formed": "O=C1OC(C2CC2)C[C]1F + hydrogen atom, [H]", "bond_dissociation_enthalpy_kcal_per_mol": 93.5}
{"bond": "C-H", "radicals_formed": "O=C1O[C](C2CC2)CC1F + hydrogen atom, [H]", "bond_dissociation_enthalpy_kcal_per_mol": 95.0}
{"bond": "C-C", "radicals_formed": "O=C1O[CH]CC1F + [CH]1CC1", "bond_dissociation_enthalpy_kcal_per_mol": 99.4}
{"bond": "C-H", "radicals_formed": "O=C1OC(C2CC2)[CH]C1F + hydrogen atom, [H]", "bond_dissociation_enthalpy_kcal_per_mol": 100.5}
{"bond": "C-F", "radicals_formed": "O=C1[CH]CC(C2CC2)O1 + fluorine atom, [F]", "bond_dissociation_enthalpy_kcal_per_mol": 103.8}
{"bond": "C-H", "radicals_formed": "O=C1OC([C]2CC2)CC1F + hydrogen atom, [H]", "bond_dissociation_enthalpy_kcal_per_mol": 107.9}
{"bond": "C-H", "radicals_formed": "O=C1OC(C2[CH]C2)CC1F + hydrogen atom, [H]", "bond_dissociation_enthalpy_kcal_per_mol": 109.2}